# Enthalpies of isomers of C8H7ClO3, computed (isolated molecules, 298.15 K, from a machine-learned potential, ±0.2 kcal/mol)

| isomer | relative enthalpy (kcal/mol) |
| --- | --- |
| O=C(/C=C\c1ccco1)OCCl | 4.7 |
| O=C(/C=C/c1ccco1)OCCl | 0.0 |